A molecule relaxed and distorted: calculated positions (Å); atoms in the order of the SMILES, hydrogens last

CS[C@H]1COC(=O)[C@@H]1CN:

Relaxed:
atom  x (Å)   y (Å)   z (Å)
C1    0.381   0.686   -3.065
S2    -0.310  -0.598  -2.006
C3    -0.199  0.236   -0.420
C4    -1.204  1.366   -0.213
O5    -1.376  1.458   1.212
C6    -1.018  0.290   1.794
O7    -1.068  0.117   2.977
C8    -0.542  -0.691  0.736
C9    0.587   -1.569  1.247
N10   1.678   -0.738  1.746
H11   0.450   0.268   -4.068
H12   -0.259  1.564   -3.095
H13   1.378   0.960   -2.727
H14   0.819   0.602   -0.274
H15   -2.163  1.124   -0.673
H16   -0.861  2.336   -0.562
H17   -1.405  -1.313  0.471
H18   0.958   -2.168  0.415
H19   0.182   -2.252  1.999
H20   1.447   -0.394  2.670
H21   2.524   -1.282  1.836

0.802 eV higher:
atom  x (Å)   y (Å)   z (Å)
C1    0.381   0.686   -3.065
S2    -0.297  -0.498  -1.816
C3    -0.199  0.236   -0.420
C4    -1.204  1.366   -0.213
O5    -1.376  1.458   1.212
C6    -1.018  0.290   1.794
O7    -1.068  0.117   2.977
C8    -0.542  -0.691  0.736
C9    0.587   -1.569  1.247
N10   1.678   -0.738  1.746
H11   0.450   0.268   -4.068
H12   -0.259  1.564   -3.095
H13   1.378   0.960   -2.727
H14   0.819   0.602   -0.274
H15   -2.163  1.124   -0.673
H16   -0.861  2.336   -0.562
H17   -1.405  -1.313  0.471
H18   0.958   -2.168  0.415
H19   0.182   -2.252  1.999
H20   1.447   -0.394  2.670
H21   2.524   -1.282  1.836